Binding of pairs of molecules (calculated, isolated molecules, best geometry found, against the relaxed molecules far apart, machine-learned potential, ±0.4 kJ/mol)

{"pair": "C=CCC[SiH3] with CBr", "interaction_energy_kj_per_mol": -12.7, "closest_contact": "H···H 2.47 Å"}
{"pair": "C#CCC(C)=S with Oc1ccccc1", "interaction_energy_kj_per_mol": -28.3, "closest_contact": "H···H 2.27 Å"}